# Computed enthalpies of isomers (gas phase, 298.15 K)

## C13H22N2O3 (±3 kJ/mol)

isomer,relative enthalpy (kJ/mol)
C(=C/[C@]12CCCN[C@@H]1NCOC2)/[C@@H]1CCOCO1,0.0
O=[N+]([O-])[C@H]1[C@H]2C[C@H]2C[C@@H]2[C@@H]1CCCCN2CCO,193.4

## C8H12O4 (±0.9 kJ/mol)

isomer,relative enthalpy (kJ/mol)
CC(=O)OC/C=C/COC(C)=O,0.0
CC(=O)OC/C=C\COC(C)=O,4.5

## C13H11N5O (±1.2 kJ/mol)

isomer,relative enthalpy (kJ/mol)
OCc1[nH]ncc1/N=C/c1cccc2nnccc12,0.0
OCc1[nH]ncc1/N=C\c1cccc2nnccc12,19.8

## C3H8O8P2 (±2 kJ/mol)

isomer,relative enthalpy (kJ/mol)
CC(=O)CO[P@](=O)(O)OP(=O)(O)O,0.0
O=P(O)(O)O[P@](=O)(O)OC[C@@H]1CO1,132.8

## C7H13N3O2 (±0.9 kJ/mol)

isomer,relative enthalpy (kJ/mol)
C[C@H](C[C@H](O)CN)c1ncno1,0.0
C[C@H](C[C@@H](O)CN)c1ncno1,0.7

## C10H19N (±0.9 kJ/mol)

isomer,relative enthalpy (kJ/mol)
CC(C)/C=C/N(C)CC1CC1,0.0
CC(C)/C=C\N(C)CC1CC1,19.6